## Computed conformers (gas phase, atoms numbered as in the SMILES, hydrogens last, ±0.004 eV)

### CC[P@H]C[S@](C)=O

conformer	shape	energy above the lowest (eV)
1	C1-C2-P3-C4 166°; C2-P3-C4-S5 87°; P3-C4-S5-C6 70°	0.000
2	C1-C2-P3-C4 42°; C2-P3-C4-S5 81°; P3-C4-S5-C6 69°	0.002
3	C1-C2-P3-C4 167°; C2-P3-C4-S5 -74°; P3-C4-S5-C6 176°	0.015
4	C1-C2-P3-C4 167°; C2-P3-C4-S5 -69°; P3-C4-S5-C6 -83°	0.025
5	C1-C2-P3-C4 -91°; C2-P3-C4-S5 100°; P3-C4-S5-C6 65°	0.038

18
CC[P@H]C[S@](C)=O conformer 1, 0.000 eV
C -0.48 2.50 1.55
C -0.07 1.05 1.33
P 0.24 0.74 -0.46
C 1.12 -0.90 -0.38
S -0.04 -2.29 -0.37
C -0.59 -2.14 -2.07
O -1.18 -1.87 0.49
H -0.70 2.68 2.60
H -1.36 2.76 0.97
H 0.32 3.19 1.26
H -0.87 0.37 1.62
H 0.81 0.80 1.91
H 1.43 1.49 -0.57
H 1.71 -0.99 0.53
H 1.78 -1.02 -1.24
H -1.39 -2.87 -2.19
H 0.23 -2.38 -2.74
H -0.97 -1.13 -2.24

18
CC[P@H]C[S@](C)=O conformer 2, 0.002 eV
C 0.38 -1.92 1.57
C 1.15 -1.43 0.35
P 0.17 -0.75 -1.06
C -1.12 0.30 -0.22
S -0.48 1.92 0.27
C -0.27 2.59 -1.38
O 0.88 1.68 0.81
H 1.05 -2.41 2.27
H -0.40 -2.63 1.29
H -0.08 -1.09 2.10
H 1.72 -2.25 -0.09
H 1.85 -0.66 0.62
H -0.71 -1.85 -1.23
H -1.50 -0.16 0.69
H -1.96 0.46 -0.90
H 0.22 3.55 -1.26
H -1.25 2.73 -1.84
H 0.35 1.92 -1.97

18
CC[P@H]C[S@](C)=O conformer 3, 0.015 eV
C 2.86 -0.93 0.95
C 1.74 -0.12 0.31
P 0.72 -1.19 -0.80
C -0.75 -0.11 -1.10
S -1.87 0.03 0.31
C -2.99 1.23 -0.42
O -1.15 0.74 1.40
H 3.50 -0.29 1.55
H 2.45 -1.70 1.61
H 3.47 -1.43 0.20
H 1.11 0.36 1.06
H 2.16 0.66 -0.33
H 0.13 -1.99 0.21
H -0.41 0.89 -1.37
H -1.34 -0.52 -1.92
H -3.74 1.46 0.32
H -3.46 0.80 -1.31
H -2.41 2.12 -0.67

18
CC[P@H]C[S@](C)=O conformer 4, 0.025 eV
C 2.17 2.02 -0.61
C 1.69 0.60 -0.35
P 0.51 0.55 1.07
C -0.15 -1.17 0.87
S -1.18 -1.43 -0.60
C -2.71 -0.80 0.11
O -1.38 -2.89 -0.75
H 2.90 2.04 -1.41
H 1.33 2.66 -0.91
H 2.62 2.46 0.28
H 2.54 -0.03 -0.07
H 1.24 0.16 -1.24
H -0.55 1.23 0.42
H -0.71 -1.49 1.74
H 0.69 -1.84 0.73
H -3.47 -0.87 -0.66
H -2.59 0.23 0.43
H -2.97 -1.45 0.95

### CC[P@H]C[S@@](C)=O

conformer	shape	energy above the lowest (eV)
1	C1-C2-P3-C4 -70°; C2-P3-C4-S5 -47°; P3-C4-S5-C6 -166°	0.000
2	C1-C2-P3-C4 166°; C2-P3-C4-S5 -55°; P3-C4-S5-C6 -169°	0.009
3	C1-C2-P3-C4 168°; C2-P3-C4-S5 -76°; P3-C4-S5-C6 -76°	0.020
4	C1-C2-P3-C4 43°; C2-P3-C4-S5 78°; P3-C4-S5-C6 -177°	0.026
5	C1-C2-P3-C4 169°; C2-P3-C4-S5 -167°; P3-C4-S5-C6 -68°	0.056

18
CC[P@H]C[S@@](C)=O conformer 1, 0.000 eV
C 2.23 -0.63 1.13
C 1.57 0.75 1.07
P -0.16 0.71 1.70
C -1.02 -0.25 0.37
S -0.62 0.30 -1.30
C -1.94 -0.58 -2.13
O -0.96 1.74 -1.38
H 1.75 -1.32 0.44
H 2.17 -1.05 2.13
H 3.28 -0.57 0.85
H 2.11 1.45 1.72
H 1.61 1.16 0.06
H -0.56 1.98 1.24
H -0.76 -1.31 0.45
H -2.10 -0.13 0.52
H -2.89 -0.23 -1.73
H -1.82 -1.65 -1.97
H -1.87 -0.35 -3.19

18
CC[P@H]C[S@@](C)=O conformer 2, 0.009 eV
C -0.64 -0.39 -3.09
C -0.35 -0.76 -1.63
P 1.13 0.17 -1.03
C 1.02 -0.08 0.79
S -0.56 0.44 1.51
C -0.05 0.31 3.23
O -0.71 1.88 1.22
H -1.46 -0.99 -3.48
H -0.92 0.66 -3.17
H 0.23 -0.56 -3.72
H -1.22 -0.56 -1.01
H -0.12 -1.82 -1.55
H 0.56 1.46 -1.04
H 1.17 -1.14 1.04
H 1.80 0.51 1.27
H 0.80 0.97 3.38
H 0.20 -0.72 3.46
H -0.89 0.64 3.83

18
CC[P@H]C[S@@](C)=O conformer 3, 0.020 eV
C 0.17 0.83 2.80
C -0.59 0.12 1.69
P -0.51 1.10 0.13
C -1.14 -0.14 -1.09
S -0.01 -1.47 -1.60
C 1.00 -0.48 -2.70
O 0.85 -1.82 -0.45
H -0.20 1.85 2.95
H 1.23 0.88 2.57
H 0.05 0.29 3.75
H -0.19 -0.88 1.51
H -1.65 0.03 1.95
H 0.87 0.93 -0.11
H -2.00 -0.64 -0.64
H -1.49 0.34 -2.00
H 0.40 -0.15 -3.55
H 1.80 -1.13 -3.05
H 1.41 0.36 -2.16

18
CC[P@H]C[S@@](C)=O conformer 4, 0.026 eV
C -1.07 -1.55 -1.23
C -1.09 -1.80 0.28
P 0.46 -1.46 1.22
C 1.04 0.15 0.49
S 0.09 1.51 1.19
C 0.86 2.82 0.22
O -1.29 1.37 0.67
H -0.21 -2.04 -1.70
H -1.02 -0.48 -1.44
H -1.97 -1.93 -1.69
H -1.31 -2.85 0.49
H -1.87 -1.21 0.75
H 1.33 -2.24 0.42
H 0.96 0.20 -0.59
H 2.08 0.30 0.80
H 0.35 3.74 0.48
H 1.91 2.89 0.48
H 0.73 2.59 -0.83